Computed heats of reaction (isolated molecules, 298.15 K, from a machine-learned potential, ±3 kJ/mol):

reaction	type	reaction enthalpy (kJ/mol)
CNc1ccncc1Cl + O[N+](=O)[O-] → CNc1c(Cl)cncc1[N+](=O)[O-] + O	nitration of the aromatic ring with nitric acid	-95.4
CNc1ccncc1Cl + ClCl → CNc1ccnc(Cl)c1Cl + Cl	chlorination of the aromatic ring	-122.6
CNc1ccncc1Cl + ClCl → CNc1c(Cl)cncc1Cl + Cl	chlorination of the aromatic ring	-98.3
CNc1ccncc1Cl + ClCl → ClCNc1ccncc1Cl + Cl	chlorination of a saturated carbon	-127.8